# Calculated reaction enthalpies from bond strengths (isolated molecules, 298.15 K, bond dissociation enthalpies in kJ/mol, machine-learned potential, ±2 kJ/mol)

CC(C)n1cnnn1 + C → Cn1cnnn1 + CCC
Broken: N-C in CC(C)n1cnnn1 418, C-H in C 438
Formed: N-C in Cn1cnnn1 411, C-H in CCC 412
ΔH = 856 - 823 = 33 kJ/mol

CCNC(=O)c1cccc(C)c1 + O → CCNC(=O)c1cccc(O)c1 + C
Broken: C-C in CCNC(=O)c1cccc(C)c1 433, O-H in O 496
Formed: C-O in CCNC(=O)c1cccc(O)c1 469, C-H in C 438
ΔH = 929 - 907 = 22 kJ/mol